Reaction enthalpies from bond strengths (calculated, gas phase, 298.15 K, bond dissociation enthalpies in kJ/mol, machine-learned potential, ±2 kJ/mol)

CSc1occc1Br + Cl -> Clc1occc1Br + CS: ΔH 38 kJ/mol
  broken: C-S in CSc1occc1Br 395, Cl-H in Cl 431
  formed: C-Cl in Clc1occc1Br 428, S-H in CS 360